## Geometry and vibrations (computed, gas phase, Å, at the energy minimum)

### C#C[C@H]1CCC[C@H](C)C1, C9H14

23
C#C[C@H]1CCC[C@H](C)C1 C9H14
C -0.855 -3.623 -0.752
C -0.580 -2.520 -0.348
C -0.227 -1.173 0.100
C 1.289 -0.954 0.042
C 1.652 0.456 0.492
C 0.924 1.503 -0.346
C -0.595 1.313 -0.326
C -1.202 1.684 1.024
C -0.950 -0.116 -0.745
H -1.100 -4.595 -1.099
H -0.548 -1.075 1.141
H 1.619 -1.109 -0.989
H 1.792 -1.702 0.656
H 1.399 0.578 1.549
H 2.731 0.603 0.414
H 1.275 1.425 -1.379
H 1.176 2.508 -0.001
H -1.026 1.986 -1.072
H -2.285 1.566 1.005
H -0.817 1.066 1.834
H -0.980 2.723 1.271
H -2.029 -0.272 -0.682
H -0.665 -0.271 -1.789

Harmonic vibrations (cm^-1): 103, 138, 163, 208, 242, 305, 349, 378, 423, 465, 501, 518, 618, 643, 644, 774, 819, 855, 888, 914, 942, 982, 998, 1020, 1072, 1076, 1091, 1114, 1170, 1185, 1226, 1276, 1299, 1308, 1332, 1359, 1364, 1378, 1383, 1398, 1402, 1419, 1486, 1487, 1493, 1506, 1511, 1515, 2169, 3017, 3022, 3026, 3032, 3033, 3038, 3040, 3069, 3080, 3081, 3090, 3107, 3113, 3464
Zero-point energy: 545.0 kJ/mol
Entropy at 298.15 K (vibrations below 60 cm^-1 counted as 60): 383.4 J/(mol K)
Rotational constants (GHz): 2.849, 1.145, 0.942

### CCOc1ccc([C@H](C)NC(=O)[C@@H]2CCNC2)nn1, C13H20N4O2

39
CCOc1ccc([C@H](C)NC(=O)[C@@H]2CCNC2)nn1 C13H20N4O2
C -4.627 0.979 5.014
C -3.550 0.624 4.022
O -3.969 1.147 2.751
C -3.152 0.930 1.713
C -3.568 1.437 0.465
C -2.741 1.208 -0.593
C -1.547 0.497 -0.355
C -0.609 0.175 -1.492
C -1.205 -0.906 -2.393
N 0.671 -0.228 -0.959
C 1.793 -0.177 -1.712
O 1.777 0.176 -2.884
C 3.066 -0.618 -1.028
C 4.228 0.373 -1.267
C 5.273 -0.447 -2.043
N 5.044 -1.849 -1.693
C 3.589 -1.946 -1.642
N -1.218 0.059 0.843
N -2.027 0.273 1.898
H -4.355 0.603 5.999
H -5.578 0.536 4.725
H -4.752 2.058 5.079
H -2.587 1.061 4.285
H -3.411 -0.453 3.933
H -4.499 1.978 0.388
H -2.977 1.563 -1.586
H -0.453 1.075 -2.092
H -1.374 -1.816 -1.817
H -2.155 -0.580 -2.816
H -0.514 -1.115 -3.207
H 0.701 -0.460 0.021
H 2.889 -0.749 0.040
H 3.897 1.246 -1.826
H 4.635 0.706 -0.313
H 5.103 -0.338 -3.115
H 6.299 -0.157 -1.828
H 5.414 -2.015 -0.763
H 3.218 -2.024 -2.665
H 3.272 -2.825 -1.087

Harmonic vibrations (cm^-1): 13, 25, 36, 42, 53, 70, 89, 111, 127, 143, 199, 228, 233, 243, 259, 263, 297, 307, 332, 369, 391, 454, 478, 535, 549, 577, 594, 616, 644, 655, 728, 767, 780, 792, 819, 841, 855, 858, 865, 892, 923, 941, 948, 956, 1000, 1009, 1029, 1045, 1066, 1070, 1075, 1080, 1115, 1125, 1126, 1144, 1155, 1187, 1188, 1209, 1227, 1244, 1262, 1279, 1304, 1305, 1320, 1340, 1349, 1353, 1363, 1364, 1383, 1400, 1404, 1420, 1436, 1468, 1488, 1489, 1494, 1495, 1498, 1507, 1509, 1512, 1530, 1549, 1599, 1651, 1724, 3039, 3048, 3053, 3053, 3057, 3059, 3064, 3067, 3107, 3115, 3118, 3122, 3128, 3134, 3141, 3142, 3194, 3220, 3494, 3607
Zero-point energy: 871.8 kJ/mol
Entropy at 298.15 K (vibrations below 60 cm^-1 counted as 60): 594.3 J/(mol K)
Rotational constants (GHz): 0.885, 0.133, 0.121

### COC(CCl)(CC(=O)O)OC, C6H11ClO4

22
COC(CCl)(CC(=O)O)OC C6H11ClO4
C -0.406 1.912 -0.697
O 0.549 1.038 -0.106
C 0.183 -0.322 -0.080
C 1.423 -0.980 0.522
Cl 1.304 -2.752 0.509
C -1.083 -0.575 0.743
C -1.025 0.092 2.089
O -0.254 -0.182 2.971
O -1.956 1.060 2.220
O -0.144 -0.801 -1.353
C 0.917 -0.781 -2.298
H -1.293 2.017 -0.071
H -0.698 1.561 -1.686
H 0.086 2.876 -0.782
H 1.538 -0.663 1.552
H 2.300 -0.699 -0.053
H -1.944 -0.229 0.179
H -1.173 -1.649 0.895
H -1.841 1.423 3.108
H 1.636 -1.576 -2.096
H 1.423 0.184 -2.302
H 0.459 -0.955 -3.266

Harmonic vibrations (cm^-1): 41, 66, 108, 125, 135, 145, 184, 186, 225, 280, 300, 338, 372, 386, 427, 531, 594, 615, 655, 723, 793, 818, 870, 915, 925, 1034, 1057, 1108, 1127, 1147, 1185, 1191, 1200, 1227, 1237, 1268, 1294, 1332, 1342, 1404, 1469, 1475, 1482, 1488, 1506, 1512, 1523, 1530, 1817, 3032, 3042, 3094, 3104, 3116, 3119, 3151, 3153, 3158, 3189, 3762
Zero-point energy: 464.3 kJ/mol
Entropy at 298.15 K (vibrations below 60 cm^-1 counted as 60): 461.2 J/(mol K)
Rotational constants (GHz): 1.188, 0.819, 0.561

### CC(=O)N[C@H](CO)c1cccnc1C#C[C@@H]1CCCNC1, C16H21N3O2

42
CC(=O)N[C@H](CO)c1cccnc1C#C[C@@H]1CCCNC1 C16H21N3O2
C 2.171 3.013 -4.357
C 1.341 2.199 -3.395
O 0.209 1.835 -3.659
N 1.935 1.907 -2.207
C 1.253 1.157 -1.180
C 1.860 1.556 0.164
O 3.270 1.380 0.165
C 1.340 -0.342 -1.382
C 2.301 -0.929 -2.193
C 2.357 -2.312 -2.300
C 1.437 -3.068 -1.585
N 0.499 -2.537 -0.802
C 0.454 -1.199 -0.706
C -0.571 -0.659 0.140
C -1.425 -0.179 0.850
C -2.485 0.298 1.739
C -1.984 0.396 3.189
C -1.675 -0.989 3.747
C -2.887 -1.905 3.595
N -3.401 -1.985 2.231
C -3.684 -0.671 1.684
H 2.184 2.505 -5.318
H 1.688 3.978 -4.497
H 3.191 3.172 -4.014
H 2.882 2.190 -2.024
H 0.200 1.442 -1.194
H 1.385 0.992 0.967
H 1.691 2.618 0.333
H 3.451 0.437 0.181
H 2.986 -0.304 -2.748
H 3.091 -2.796 -2.927
H 1.446 -4.148 -1.644
H -2.809 1.284 1.397
H -1.110 1.046 3.243
H -2.775 0.862 3.784
H -0.828 -1.418 3.206
H -1.389 -0.917 4.798
H -2.652 -2.914 3.933
H -3.700 -1.535 4.227
H -2.721 -2.450 1.638
H -4.498 -0.230 2.267
H -4.029 -0.780 0.657

Harmonic vibrations (cm^-1): 3, 22, 34, 37, 48, 51, 74, 84, 86, 111, 129, 180, 209, 237, 254, 271, 297, 310, 337, 350, 368, 374, 427, 442, 449, 494, 501, 520, 550, 563, 581, 584, 639, 653, 662, 695, 750, 786, 791, 801, 824, 832, 870, 887, 899, 931, 947, 962, 976, 995, 998, 1000, 1020, 1032, 1059, 1060, 1076, 1080, 1100, 1110, 1136, 1153, 1157, 1182, 1195, 1227, 1238, 1250, 1264, 1268, 1283, 1302, 1304, 1314, 1345, 1355, 1364, 1376, 1381, 1387, 1398, 1401, 1406, 1417, 1465, 1481, 1482, 1483, 1488, 1489, 1494, 1503, 1508, 1511, 1541, 1607, 1631, 1748, 2288, 3018, 3027, 3030, 3032, 3046, 3057, 3061, 3079, 3081, 3085, 3094, 3103, 3122, 3141, 3148, 3178, 3192, 3211, 3503, 3635, 3821
Zero-point energy: 932.5 kJ/mol
Entropy at 298.15 K (vibrations below 60 cm^-1 counted as 60): 630.2 J/(mol K)
Rotational constants (GHz): 0.484, 0.163, 0.148

### CP(C)c1cc(Sc2ncncn2)cc(C#N)c1C(=O)O, C13H11N4O2PS

32
CP(C)c1cc(Sc2ncncn2)cc(C#N)c1C(=O)O C13H11N4O2PS
C -1.636 2.672 -0.308
P 0.186 2.843 -0.151
C 0.637 2.666 -1.921
C 0.605 1.163 0.493
C 0.946 0.109 -0.354
C 1.298 -1.143 0.145
S 1.745 -2.451 -0.960
C 0.177 -2.922 -1.589
N -0.933 -2.320 -1.170
C -2.046 -2.793 -1.729
N -2.122 -3.768 -2.630
C -0.938 -4.282 -2.967
N 0.243 -3.909 -2.488
C 1.341 -1.365 1.512
C 1.040 -0.316 2.381
C 1.066 -0.590 3.791
N 1.076 -0.870 4.914
C 0.674 0.940 1.879
C 0.320 2.045 2.820
O -0.689 2.696 2.743
O 1.258 2.229 3.757
H -1.907 1.781 -0.875
H -2.077 2.629 0.684
H -2.017 3.553 -0.824
H 0.394 3.612 -2.404
H 1.709 2.504 -2.029
H 0.093 1.873 -2.435
H 0.935 0.244 -1.425
H -2.976 -2.337 -1.414
H -0.937 -5.078 -3.699
H 1.600 -2.336 1.907
H 0.935 2.923 4.348

Harmonic vibrations (cm^-1): 3, 31, 39, 44, 50, 77, 118, 128, 134, 143, 153, 170, 201, 222, 228, 248, 249, 285, 297, 328, 343, 348, 377, 411, 449, 466, 493, 507, 540, 565, 594, 618, 628, 689, 697, 720, 727, 740, 771, 805, 810, 833, 838, 885, 906, 908, 923, 934, 973, 980, 998, 1044, 1095, 1153, 1159, 1178, 1199, 1227, 1241, 1247, 1272, 1300, 1314, 1330, 1379, 1414, 1421, 1428, 1464, 1467, 1471, 1486, 1489, 1569, 1590, 1596, 1613, 1802, 2283, 3028, 3032, 3114, 3116, 3128, 3158, 3192, 3197, 3212, 3213, 3760
Zero-point energy: 592.2 kJ/mol
Entropy at 298.15 K (vibrations below 60 cm^-1 counted as 60): 620.9 J/(mol K)
Rotational constants (GHz): 0.397, 0.172, 0.141

### CC(=O)NCNS(C)(=O)=O, C4H10N2O3S

20
CC(=O)NCNS(C)(=O)=O C4H10N2O3S
C -0.973 -2.942 -1.101
C -0.846 -1.995 0.061
O -0.351 -2.318 1.128
N -1.304 -0.725 -0.150
C -0.999 0.277 0.840
N 0.422 0.585 0.969
S 1.155 1.356 -0.280
C 1.590 2.919 0.404
O 0.166 1.594 -1.291
O 2.364 0.659 -0.580
H -1.780 -2.663 -1.775
H -0.035 -2.933 -1.655
H -1.134 -3.945 -0.720
H -1.416 -0.410 -1.099
H -1.325 -0.086 1.809
H -1.535 1.185 0.589
H 0.966 -0.215 1.271
H 2.272 2.755 1.233
H 0.686 3.420 0.735
H 2.074 3.483 -0.388

Harmonic vibrations (cm^-1): 24, 42, 60, 78, 128, 196, 236, 272, 322, 336, 389, 435, 483, 507, 523, 594, 605, 640, 704, 760, 847, 908, 986, 990, 1001, 1062, 1067, 1099, 1138, 1185, 1276, 1313, 1365, 1384, 1402, 1416, 1449, 1464, 1469, 1477, 1478, 1494, 1538, 1747, 3056, 3068, 3116, 3134, 3167, 3173, 3176, 3182, 3545, 3625
Zero-point energy: 419.5 kJ/mol
Entropy at 298.15 K (vibrations below 60 cm^-1 counted as 60): 445.6 J/(mol K)
Rotational constants (GHz): 2.409, 0.675, 0.659